## Computed bond lengths and angles of O=C(Cc1nccnn1)c1cccs1 (gas phase, atoms numbered as in the SMILES, hydrogens last)

bond,length (Å)
O1=C2,1.214
C2-C3,1.524
C3-C4,1.499
C4:N5,1.343
N5:C6,1.320
C6:C7,1.395
C7:N8,1.325
N8:N9,1.333
C2-C10,1.468
C10:C11,1.377
C11:C12,1.415
C12:C13,1.370
C13:S14,1.705
N9:C4,1.333
S14:C10,1.719

angle,value (degrees)
O1-C2-C3,121.2
O1-C2-C10,121.5
C3-C2-C10,117.3
C2-C3-C4,111.8
C3-C4-N5,117.0
C3-C4-N9,117.0
N5-C4-N9,125.9
C4-N5-C6,114.9
N5-C6-C7,120.8
C6-C7-N8,121.5
C7-N8-N9,118.2
N8-N9-C4,118.7
C2-C10-C11,129.4
C2-C10-S14,119.0